# Bond dissociation enthalpy by substituent, calculated (gas phase, 298.15 K, ±0.02 eV)

| substituent | molecule | product | bond dissociation enthalpy (eV) |
| --- | --- | --- | --- |
| amino | NC(N)c1ccccc1 | N[C](N)c1ccccc1 + [H] | 3.410 |
| methoxycarbonyl | COC(=O)C(N)c1ccccc1 | COC(=O)[C](N)c1ccccc1 + [H] | 3.229 |
| methyl | CC(N)c1ccccc1 | C[C](N)c1ccccc1 + [H] | 3.507 |
| phenoxy | NC(Oc1ccccc1)c1ccccc1 | N[C](Oc1ccccc1)c1ccccc1 + [H] | 3.647 |
| ethyl | CCC(N)c1ccccc1 | CC[C](N)c1ccccc1 + [H] | 3.527 |

| substituent | molecule | product | bond dissociation enthalpy (eV) |
| --- | --- | --- | --- |
| H | C#CCC(=N)OC | C#CCC(=N)[O] + [CH3] | 3.509 |
| hydroxymethyl | C#CCC(=N)OCCO | C#CCC(=N)[O] + [CH2]CO | 3.681 |
| isopropyl | C#CCC(=N)OCC(C)C | C#CCC(=N)[O] + [CH2]C(C)C | 3.620 |
| 4-nitrophenyl | C#CCC(=N)OCc1ccc([N+](=O)[O-])cc1 | C#CCC(=N)[O] + [CH2]c1ccc([N+](=O)[O-])cc1 | 2.989 |
| nitro | C#CCC(=N)OC[N+](=O)[O-] | C#CCC(=N)[O] + [CH2][N+](=O)[O-] | 3.549 |

| substituent | molecule | product | bond dissociation enthalpy (eV) |
| --- | --- | --- | --- |
| nitro | O=C(O)c1nc([N+](=O)[O-])c[nH]1 | O=C(O)c1nc([N+](=O)[O-])[c][nH]1 + [H] | 5.359 |
| carbamoyl | NC(=O)c1c[nH]c(C(=O)O)n1 | NC(=O)c1[c][nH]c(C(=O)O)n1 + [H] | 5.328 |
| isopropyl | CC(C)c1c[nH]c(C(=O)O)n1 | CC(C)c1[c][nH]c(C(=O)O)n1 + [H] | 5.233 |
| aminomethyl | NCc1c[nH]c(C(=O)O)n1 | NCc1[c][nH]c(C(=O)O)n1 + [H] | 5.257 |
| dimethylamino | CN(C)c1c[nH]c(C(=O)O)n1 | CN(C)c1[c][nH]c(C(=O)O)n1 + [H] | 4.827 |